Deprotonation enthalpies (computed, isolated molecules, 298.15 K, from a machine-learned potential, ±0.5 kcal/mol)

CC(C)(C)C1CCC(CF)C1=O

| ion formed | atom | deprotonation enthalpy (kcal/mol) |
| --- | --- | --- |
| CC(C)(C)C1CC[C-](CF)C1=O | C | 353.0 |
| CC(C)(C)[C-]1CCC(CF)C1=O | C | 356.5 |

OCC=NO

| ion formed | atom | deprotonation enthalpy (kcal/mol) |
| --- | --- | --- |
| [O-]N=CCO | O | 352.3 |

N#Cc1ccc(C2CNC2=O)cc1

| ion formed | atom | deprotonation enthalpy (kcal/mol) |
| --- | --- | --- |
| N#Cc1ccc([C-]2CNC2=O)cc1 | C | 341.4 |
| N#Cc1ccc(C2C[N-]C2=O)cc1 | N | 346.0 |